## Isomers (computed, isolated molecules, 298.15 K)

### C18H23N3O (±1.3 kJ/mol)

| isomer | relative enthalpy (kJ/mol) |
| --- | --- |
| CN(c1cccc(Nc2ccccc2)n1)[C@@H]1CCC[C@@H]1CO | 6.4 |
| CN(c1cccc(Nc2ccccc2)n1)[C@@H]1CCC[C@H]1CO | 0.0 |

### C8H15NO2 (±0.9 kJ/mol)

| isomer | relative enthalpy (kJ/mol) |
| --- | --- |
| OCCC1(/C=N\O)CCCC1 | 10.8 |
| OCCC1(/C=N/O)CCCC1 | 0.0 |

### C6H4F3N (±0.8 kJ/mol)

| isomer | relative enthalpy (kJ/mol) |
| --- | --- |
| C=C(C#N)/C=C\C(F)(F)F | 26.9 |
| C=C(C#N)/C=C/C(F)(F)F | 0.0 |

### C11H10F3NO (±1.1 kJ/mol)

| isomer | relative enthalpy (kJ/mol) |
| --- | --- |
| FC(F)(F)O/C(=C/c1ccncc1)C1CC1 | 0.0 |
| FC(F)(F)O/C(=C\c1ccncc1)C1CC1 | 0.0 |

### C11H14FN (±2 kJ/mol)

| isomer | relative enthalpy (kJ/mol) |
| --- | --- |
| FN1CC[C@@H](Cc2ccccc2)C1 | 114.9 |
| CN(C)[C@@H]1C[C@@H]1c1ccc(F)cc1 | 62.3 |
| C=C[C@@H](CN)Cc1ccc(F)cc1 | 0.0 |

### C7H15NO3S (±2 kJ/mol)

| isomer | relative enthalpy (kJ/mol) |
| --- | --- |
| CC(C)COC(=N)CS(C)(=O)=O | 30.8 |
| CS(=O)(=O)O[C@@H]1CCC[C@@H]1CN | 0.0 |